# Conformers (calculated, gas phase, atoms numbered as in the SMILES, hydrogens last, from a machine-learned potential, ±0.1 kcal/mol)

## Cc1cc(Cc2ccccc2)ccn1

| conformer | shape | energy above the lowest (kcal/mol) |
| --- | --- | --- |
| 1 | C3-C4-C5-C6 6°; C4-C5-C6-C7 -93° | 0.00 |
| 2 | C3-C4-C5-C6 -155°; C4-C5-C6-C7 -103° | 0.03 |
| 3 | C3-C4-C5-C6 -54°; C4-C5-C6-C7 -66° | 0.05 |
| 4 | C3-C4-C5-C6 135°; C4-C5-C6-C7 117° | 0.11 |

## Cc1ccnc(-c2ccccc2)c1

| conformer | shape | energy above the lowest (kcal/mol) |
| --- | --- | --- |
| 1 | N5-C6-C7-C8 155° | 0.00 |
| 2 | N5-C6-C7-C8 90° | 3.86 |